Calculated enthalpies of homolysis of COCCC(=O)CCO (isolated molecules, 298.15 K, ±2 kJ/mol)

| bond | radicals formed | enthalpy of homolysis (kJ/mol) |
| --- | --- | --- |
| O-H | COCCC(=O)CC[O] + [H] | 451.6 |
| C-H | [CH2]OCCC(=O)CCO + [H] | 404.6 |
| C-O | [CH2]CC(=O)CCOC + [OH] | 402.8 |
| C-H | COCCC(=O)C[CH]O + [H] | 397.4 |
| C-H | CO[CH]CC(=O)CCO + [H] | 396.9 |
| C-H | COCCC(=O)[CH]CO + [H] | 392.2 |
| C-H | COC[CH]C(=O)CCO + [H] | 389.7 |
| C-C | COCC[C]=O + [CH2]CO | 364.4 |
| C-O | C[O] + [CH2]CC(=O)CCO | 360.2 |
| C-C | [CH2]COC + O=[C]CCO | 359.9 |
| C-O | [CH3] + [O]CCC(=O)CCO | 354.4 |
| C-C | [CH2]C(=O)CCOC + [CH2]O | 349.6 |
| C-C | [CH2]OC + [CH2]C(=O)CCO | 340.5 |